Isomers (computed, isolated molecules, 298.15 K, ±1.1 kJ/mol)

C4H7F2N:

isomer,enthalpy above the lowest of these (kJ/mol)
N/C=C\CC(F)F,0.0
CCC(=N)C(F)F,0.8
C/N=C/CC(F)F,17.6
NC/C=C/C(F)F,32.0

C4H11NOSi:

isomer,enthalpy above the lowest of these (kJ/mol)
C/N=C(\C[SiH3])OC,0.0
C/N=C(/C[SiH3])OC,13.8

C8H16N2O2:

isomer,enthalpy above the lowest of these (kJ/mol)
CC(C)(C)[C@H]1CC[C@H]([N+](=O)[O-])N1,0.0
CC(C)(C)[C@H]1CC[C@@H]([N+](=O)[O-])N1,8.9

C16H16N6O:

isomer,enthalpy above the lowest of these (kJ/mol)
CCOc1cc(/C(=N/c2nccnn2)NC)c2ncccc2c1,0.0
CCOc1cc(/C(=N\c2nccnn2)NC)c2ncccc2c1,2.1

C5H5ClO3:

isomer,enthalpy above the lowest of these (kJ/mol)
O=CCC(=O)/C=C(\O)Cl,0.0
O=CCC(=O)/C=C(/O)Cl,49.3

C14H16N2O2S:

isomer,enthalpy above the lowest of these (kJ/mol)
C=C[C@H]1C[C@H](C(=O)Oc2ccncc2)[C@H]2SC[C@H]2N1,0.0
C=C[C@H]1C[C@H](C(=O)Oc2ccncc2)[C@@H]2SC[C@@H]2N1,0.5
C=C[C@H]1C[C@H](C(=O)Oc2ccncc2)[C@@H]2SC[C@H]2N1,18.0
C=C[C@H]1C[C@H](C(=O)Oc2ccncc2)[C@H]2SC[C@@H]2N1,28.0

C17H31BrO3SSi:

isomer,enthalpy above the lowest of these (kJ/mol)
CC(C)[C@]1(O)[C@H]2C[C@H]2[C@@]1(OCBr)O[C@@H]1CC[C@H]([Si](C)(C)C)CS1,0.0
CC(C)[C@]1(O)[C@H]2C[C@H]2[C@]1(OCBr)O[C@H]1CC[C@@H]([Si](C)(C)C)CS1,1.5

C5H11NOS:

isomer,enthalpy above the lowest of these (kJ/mol)
CN(C)/C=C/[S@](C)=O,0.0
CN(C)/C=C\[S@](C)=O,20.3